Calculated bond lengths and angles (isolated molecules, atoms numbered as in the SMILES, hydrogens last)

CCO[C@@H]1CC[C@H]([C@H](C[Si](C)(C)C)c2ncccn2)CC1:

bond,length (Å)
C1-C2,1.518
C2-O3,1.416
O3-C4,1.419
C4-C5,1.518
C5-C6,1.526
C6-C7,1.533
C7-C8,1.544
C8-C9,1.537
C9-Si10,1.883
Si10-C11,1.869
Si10-C12,1.872
Si10-C13,1.871
C8-C14,1.505
C14:N15,1.338
N15:C16,1.335
C16:C17,1.385
C17:C18,1.388
C18:N19,1.331
C7-C20,1.531
C20-C21,1.529
C21-C4,1.524
N19:C14,1.340
C1-H22,1.089
C1-H23,1.089
C1-H24,1.090
C2-H25,1.094
C2-H26,1.089
C4-H27,1.099
C5-H28,1.092
C5-H29,1.090
C6-H30,1.094
C6-H31,1.091
C7-H32,1.093
C8-H33,1.090
C9-H34,1.094
C9-H35,1.095
C11-H36,1.092
C11-H37,1.091
C11-H38,1.092
C12-H39,1.091
C12-H40,1.092
C12-H41,1.091
C13-H42,1.091
C13-H43,1.091
C13-H44,1.091
C16-H45,1.083
C17-H46,1.079
C18-H47,1.083
C20-H48,1.094
C20-H49,1.090
C21-H50,1.091
C21-H51,1.093

angle,value (degrees)
C1-C2-O3,114.0
C2-O3-C4,116.0
O3-C4-C5,106.2
O3-C4-C21,113.1
C5-C4-C21,111.1
C4-C5-C6,111.2
C5-C6-C7,112.2
C6-C7-C8,112.3
C6-C7-C20,108.2
C8-C7-C20,112.6
C7-C8-C9,112.6
C7-C8-C14,109.7
C9-C8-C14,110.0
C8-C9-Si10,116.5

CCO[C@@H]1CC[C@@H]([C@H](C[Si](C)(C)C)c2ncccn2)CC1:

bond,length (Å)
C1-C2,1.510
C2-O3,1.413
O3-C4,1.418
C4-C5,1.515
C5-C6,1.525
C6-C7,1.528
C7-C8,1.540
C8-C9,1.537
C9-Si10,1.884
Si10-C11,1.869
Si10-C12,1.872
Si10-C13,1.871
C8-C14,1.506
C14:N15,1.338
N15:C16,1.335
C16:C17,1.385
C17:C18,1.388
C18:N19,1.331
C7-C20,1.530
C20-C21,1.526
C21-C4,1.522
N19:C14,1.340
C1-H22,1.088
C1-H23,1.088
C1-H24,1.089
C2-H25,1.095
C2-H26,1.097
C4-H27,1.101
C5-H28,1.093
C5-H29,1.090
C6-H30,1.089
C6-H31,1.096
C7-H32,1.096
C8-H33,1.093
C9-H34,1.093
C9-H35,1.095
C11-H36,1.091
C11-H37,1.092
C11-H38,1.091
C12-H39,1.092
C12-H40,1.091
C12-H41,1.091
C13-H42,1.091
C13-H43,1.091
C13-H44,1.091
C16-H45,1.083
C17-H46,1.079
C18-H47,1.083
C20-H48,1.091
C20-H49,1.096
C21-H50,1.094
C21-H51,1.091

angle,value (degrees)
C1-C2-O3,108.0
C2-O3-C4,114.0
O3-C4-C5,107.1
O3-C4-C21,112.8
C5-C4-C21,110.1
C4-C5-C6,111.7
C5-C6-C7,112.0
C6-C7-C8,111.8
C6-C7-C20,109.5
C8-C7-C20,110.9
C7-C8-C9,113.3
C7-C8-C14,110.0
C9-C8-C14,109.7
C8-C9-Si10,116.9

CCO[C@H]1CC[C@H](C(F)(F)F)[C@H]1F:

bond,length (Å)
C1-C2,1.508
C2-O3,1.424
O3-C4,1.411
C4-C5,1.519
C5-C6,1.536
C6-C7,1.546
C7-C8,1.503
C8-F9,1.345
C8-F10,1.337
C8-F11,1.338
C7-C12,1.533
C12-F13,1.381
C12-C4,1.528
C1-H14,1.088
C1-H15,1.089
C1-H16,1.088
C2-H17,1.096
C2-H18,1.091
C4-H19,1.093
C5-H20,1.091
C5-H21,1.087
C6-H22,1.086
C6-H23,1.087
C7-H24,1.088
C12-H25,1.092

angle,value (degrees)
C1-C2-O3,107.7
C2-O3-C4,114.0
O3-C4-C5,107.8
O3-C4-C12,110.9
C5-C4-C12,100.9
C4-C5-C6,103.4
C5-C6-C7,104.8
C6-C7-C8,112.5
C6-C7-C12,105.5
C8-C7-C12,112.0
C7-C8-F9,111.8
C7-C8-F10,112.0
C7-C8-F11,111.6
F9-C8-F10,106.9

CCO[C@H]1CC[C@H](C(F)(F)F)[C@@H]1F:

bond,length (Å)
C1-C2,1.508
C2-O3,1.417
O3-C4,1.414
C4-C5,1.531
C5-C6,1.546
C6-C7,1.541
C7-C8,1.505
C8-F9,1.340
C8-F10,1.343
C8-F11,1.334
C7-C12,1.521
C12-F13,1.389
C12-C4,1.520
C1-H14,1.088
C1-H15,1.088
C1-H16,1.089
C2-H17,1.095
C2-H18,1.094
C4-H19,1.093
C5-H20,1.088
C5-H21,1.089
C6-H22,1.086
C6-H23,1.087
C7-H24,1.090
C12-H25,1.087

angle,value (degrees)
C1-C2-O3,108.1
C2-O3-C4,113.2
O3-C4-C5,112.4
O3-C4-C12,105.7
C5-C4-C12,102.9
C4-C5-C6,105.4
C5-C6-C7,105.2
C6-C7-C8,114.4
C6-C7-C12,104.9
C8-C7-C12,115.2
C7-C8-F9,111.3
C7-C8-F10,110.4
C7-C8-F11,113.6
F9-C8-F10,107.1

CCO[C@@H]1CC[C@H](C(F)F)CC1:

bond,length (Å)
C1-C2,1.509
C2-O3,1.414
O3-C4,1.420
C4-C5,1.520
C5-C6,1.525
C6-C7,1.527
C7-C8,1.507
C8-F9,1.362
C8-F10,1.363
C7-C11,1.527
C11-C12,1.525
C12-C4,1.527
C1-H13,1.089
C1-H14,1.088
C1-H15,1.088
C2-H16,1.095
C2-H17,1.097
C4-H18,1.097
C5-H19,1.093
C5-H20,1.090
C6-H21,1.091
C6-H22,1.092
C7-H23,1.096
C8-H24,1.090
C11-H25,1.091
C11-H26,1.089
C12-H27,1.090
C12-H28,1.094

angle,value (degrees)
C1-C2-O3,108.0
C2-O3-C4,114.0
O3-C4-C5,106.5
O3-C4-C12,112.0
C5-C4-C12,110.5
C4-C5-C6,111.5
C5-C6-C7,110.6
C6-C7-C8,110.6
C6-C7-C11,110.8
C8-C7-C11,112.0
C7-C8-F9,111.0
C7-C8-F10,110.6
F9-C8-F10,106.6
C7-C11-C12,110.4

CCO[C@H]1CC[C@@H](C)[C@H](C=O)S1:

bond,length (Å)
C1-C2,1.508
C2-O3,1.424
O3-C4,1.394
C4-C5,1.510
C5-C6,1.527
C6-C7,1.533
C7-C8,1.524
C7-C9,1.528
C9-C10,1.511
C10=O11,1.207
C9-S12,1.820
S12-C4,1.844
C1-H13,1.088
C1-H14,1.089
C1-H15,1.088
C2-H16,1.093
C2-H17,1.095
C4-H18,1.097
C5-H19,1.091
C5-H20,1.092
C6-H21,1.091
C6-H22,1.091
C7-H23,1.094
C8-H24,1.089
C8-H25,1.091
C8-H26,1.090
C9-H27,1.095
C10-H28,1.104

angle,value (degrees)
C1-C2-O3,107.8
C2-O3-C4,113.9
O3-C4-C5,109.1
O3-C4-S12,108.5
C5-C4-S12,110.3
C4-C5-C6,112.0
C5-C6-C7,114.9
C6-C7-C8,112.1
C6-C7-C9,112.5
C8-C7-C9,110.7
C7-C9-C10,115.1
C7-C9-S12,114.2
C10-C9-S12,107.1
C9-C10-O11,124.8